# Dissociation curves, computed (isolated molecules, molecules kept rigid in the shapes that they have in contact, zero with the same shapes far apart, ±0.1 kcal/mol)

## C[C@@H](C=O)CCl and Nc1ccccc1, C···C

distance (Å)  interaction energy (kcal/mol)
2.70          -3.8
2.90          -7.1
3.10          -7.9
3.30          -7.5
3.50          -6.6
3.80          -5.1
4.10          -3.8
4.60          -2.4
5.10          -1.5
6.10          -0.6
7.10          -0.3
9.10          -0.1

## NC(=O)C1CC1 and C=C, N···C

distance (Å)  interaction energy (kcal/mol)
3.00          -1.4
3.20          -2.7
3.40          -3.0
3.60          -2.8
3.80          -2.5
4.10          -1.9
4.40          -1.4
4.90          -0.8
5.40          -0.5
6.40          -0.2
7.40          -0.1
9.40          0.0

## OCCF and c1cc[nH]c1, O···H

distance (Å)  interaction energy (kcal/mol)
1.60          -1.9
1.80          -5.4
2.00          -6.2
2.20          -5.8
2.40          -5.0
2.70          -3.8
3.00          -2.8
3.50          -1.8
4.00          -1.1
5.00          -0.5
6.00          -0.3
8.00          -0.1

## C=CCN=C=S and Cc1ccccc1, S···C

distance (Å)  interaction energy (kcal/mol)
3.46          -4.3
3.66          -5.9
3.86          -6.3
4.06          -6.0
4.26          -5.6
4.56          -4.7
4.86          -3.8
5.36          -2.7
5.86          -1.8
6.86          -0.8
7.86          -0.4
9.86          -0.1